# Calculated bonds broken and formed (isolated molecules, 298.15 K, bond dissociation enthalpies in kcal/mol, ±0.5 kcal/mol)

OB(O)CCCBr + chlorine, ClCl -> hydrogen chloride, Cl + OB(O)CCC(Cl)Br: ΔH -26.9 kcal/mol
  broken: H-C in OB(O)CCCBr 98.8, Cl-Cl in chlorine, ClCl 57.8
  formed: H-Cl in hydrogen chloride, Cl 103.0, C-Cl in OB(O)CCC(Cl)Br 80.5